# Vibrations of C#C[C@@H]1CSC[C@@](OC)(C(=O)[C@]23CCCC[C@H]2CCS3)CO1, C17H24O3S2 (calculated, gas phase, harmonic)

Vibrational wavenumbers, cm⁻¹: 24, 38, 58, 75, 93, 105, 116, 124, 135, 156, 166, 174, 190, 200, 214, 226, 238, 250, 283, 311, 336, 343, 362, 372, 386, 403, 426, 449, 462, 472, 513, 528, 530, 556, 559, 627, 648, 676, 695, 706, 740, 756, 777, 804, 807, 827, 853, 860, 866, 878, 904, 933, 940, 965, 973, 991, 992, 1024, 1029, 1046, 1066, 1068, 1077, 1084, 1106, 1120, 1143, 1148, 1157, 1177, 1189, 1199, 1206, 1215, 1226, 1239, 1249, 1264, 1273, 1291, 1296, 1308, 1309, 1319, 1343, 1350, 1358, 1370, 1370, 1379, 1391, 1393, 1402, 1413, 1457, 1478, 1480, 1485, 1490, 1493, 1494, 1498, 1504, 1510, 1511, 1519, 1733, 2176, 3010, 3025, 3026, 3030, 3034, 3042, 3043, 3047, 3050, 3059, 3061, 3064, 3076, 3077, 3088, 3094, 3105, 3116, 3118, 3123, 3124, 3124, 3155, 3462
Zero-point energy: 1015 kJ/mol
Entropy at 298.15 K (vibrations below 60 cm^-1 counted as 60): 637.6 J/(mol K)
Rotational constants (GHz): 0.485, 0.158, 0.139